Computed bond lengths and angles (gas phase, atoms numbered as in the SMILES, hydrogens last)

N#Cc1ccc([C@H]2C=CCC[C@@H]2Cl)cc1

bond: length (Å)
- N1#C2: 1.158
- C2-C3: 1.434
- C3:C4: 1.396
- C4:C5: 1.387
- C5:C6: 1.396
- C6-C7: 1.510
- C7-C8: 1.511
- C8=C9: 1.334
- C9-C10: 1.500
- C10-C11: 1.526
- C11-C12: 1.515
- C12-Cl13: 1.793
- C6:C14: 1.394
- C14:C15: 1.387
- C15:C3: 1.395
- C12-C7: 1.529

angle: value (degrees)
- N1-C2-C3: 179.8
- C2-C3-C4: 119.9
- C2-C3-C15: 120.0
- C4-C3-C15: 120.1
- C3-C4-C5: 119.6
- C4-C5-C6: 120.8
- C5-C6-C7: 120.5
- C5-C6-C14: 118.9
- C7-C6-C14: 120.6
- C6-C7-C8: 111.5
- C6-C7-C12: 111.5
- C8-C7-C12: 109.6
- C7-C8-C9: 124.1
- C8-C9-C10: 123.3

CC[C@H]1N[C@H]2CCCC[C@]12SCNc1ccc(Cl)c(C(F)(F)F)c1

bond: length (Å)
- C1-C2: 1.522
- C2-C3: 1.507
- C3-N4: 1.504
- N4-C5: 1.484
- C5-C6: 1.505
- C6-C7: 1.545
- C7-C8: 1.543
- C8-C9: 1.544
- C9-C10: 1.520
- C10-S11: 1.827
- S11-C12: 1.842
- C12-N13: 1.434
- N13-C14: 1.391
- C14:C15: 1.398
- C15:C16: 1.384
- C16:C17: 1.390
- C17-Cl18: 1.728
- C17:C19: 1.393
- C19-C20: 1.506
- C20-F21: 1.337
- C20-F22: 1.340
- C20-F23: 1.336
- C19:C24: 1.391
- C10-C3: 1.554
- C24:C14: 1.395
- C10-C5: 1.526

angle: value (degrees)
- C1-C2-C3: 111.1
- C2-C3-N4: 118.3
- C2-C3-C10: 122.6
- N4-C3-C10: 86.7
- C3-N4-C5: 86.8
- N4-C5-C6: 131.2
- N4-C5-C10: 88.4
- C6-C5-C10: 114.7
- C5-C6-C7: 102.8
- C6-C7-C8: 115.0
- C7-C8-C9: 115.6
- C8-C9-C10: 107.7
- C9-C10-S11: 105.8
- C9-C10-C3: 128.0

CC[C@H]1N[C@@H]2CCCC[C@]12SCNc1ccc(Cl)c(C(F)(F)F)c1

bond: length (Å)
- C1-C2: 1.520
- C2-C3: 1.514
- C3-N4: 1.502
- N4-C5: 1.493
- C5-C6: 1.513
- C6-C7: 1.526
- C7-C8: 1.525
- C8-C9: 1.523
- C9-C10: 1.529
- C10-S11: 1.819
- S11-C12: 1.827
- C12-N13: 1.434
- N13-C14: 1.390
- C14:C15: 1.395
- C15:C16: 1.389
- C16:C17: 1.385
- C17-Cl18: 1.728
- C17:C19: 1.397
- C19-C20: 1.506
- C20-F21: 1.339
- C20-F22: 1.336
- C20-F23: 1.336
- C19:C24: 1.386
- C10-C3: 1.566
- C24:C14: 1.398
- C10-C5: 1.546

angle: value (degrees)
- C1-C2-C3: 112.8
- C2-C3-N4: 110.8
- C2-C3-C10: 118.7
- N4-C3-C10: 89.2
- C3-N4-C5: 89.2
- N4-C5-C6: 119.8
- N4-C5-C10: 90.3
- C6-C5-C10: 119.3
- C5-C6-C7: 113.9
- C6-C7-C8: 110.5
- C7-C8-C9: 109.0
- C8-C9-C10: 113.0
- C9-C10-S11: 114.5
- C9-C10-C3: 110.4

O=S(=O)(NB(O)O)c1nn[nH]n1

bond: length (Å)
- O1=S2: 1.416
- S2=O3: 1.428
- S2-N4: 1.607
- N4-B5: 1.462
- B5-O6: 1.358
- B5-O7: 1.347
- S2-C8: 1.767
- C8:N9: 1.352
- N9:N10: 1.306
- N10:N11: 1.321
- N11:N12: 1.320
- N12:C8: 1.323

angle: value (degrees)
- O1-S2-O3: 122.1
- O1-S2-N4: 109.7
- O1-S2-C8: 106.6
- O3-S2-N4: 107.5
- O3-S2-C8: 105.7
- N4-S2-C8: 103.6
- S2-N4-B5: 127.1
- N4-B5-O6: 114.1
- N4-B5-O7: 123.8
- O6-B5-O7: 122.2
- S2-C8-N9: 122.9
- S2-C8-N12: 123.7
- N9-C8-N12: 113.4
- C8-N9-N10: 105.7

O=C(O)N(CCO)c1cccs1

bond: length (Å)
- O1=C2: 1.210
- C2-O3: 1.354
- C2-N4: 1.362
- N4-C5: 1.467
- C5-C6: 1.518
- C6-O7: 1.415
- N4-C8: 1.409
- C8:C9: 1.372
- C9:C10: 1.421
- C10:C11: 1.361
- C11:S12: 1.715
- S12:C8: 1.732

angle: value (degrees)
- O1-C2-O3: 122.6
- O1-C2-N4: 125.6
- O3-C2-N4: 111.8
- C2-N4-C5: 120.5
- C2-N4-C8: 120.1
- C5-N4-C8: 119.3
- N4-C5-C6: 112.9
- C5-C6-O7: 113.1
- N4-C8-C9: 125.5
- N4-C8-S12: 122.8
- C9-C8-S12: 111.6
- C8-C9-C10: 112.2
- C9-C10-C11: 112.6
- C10-C11-S12: 112.4

CS[C@H](O)C(=O)CN

bond: length (Å)
- C1-S2: 1.801
- S2-C3: 1.837
- C3-O4: 1.385
- C3-C5: 1.513
- C5=O6: 1.215
- C5-C7: 1.513
- C7-N8: 1.453

angle: value (degrees)
- C1-S2-C3: 99.4
- S2-C3-O4: 113.6
- S2-C3-C5: 105.0
- O4-C3-C5: 110.7
- C3-C5-O6: 118.7
- C3-C5-C7: 120.3
- O6-C5-C7: 120.9
- C5-C7-N8: 113.5